Distorted molecules: calculated positions (Å) and forces (eV/Å, ±0.009); atoms in the order of the SMILES, hydrogens last

CCc1ccc(CO)cc1

Energy above the relaxed shape: 0.379 eV

atom x y z Fx Fy Fz
C1 1.131 2.894 -1.240 -2.317 -0.659 -1.034
C2 1.336 2.170 0.094 0.804 1.108 -0.632
C3 0.592 0.902 0.153 0.509 -0.120 0.050
C4 1.116 -0.264 -0.356 -0.268 -1.125 -0.637
C5 0.396 -1.475 -0.392 0.399 1.041 0.718
C6 -0.848 -1.522 0.207 -0.521 1.378 0.256
C7 -1.629 -2.792 0.245 -1.029 -0.399 0.384
O8 -0.904 -3.903 0.740 1.022 0.590 1.809
C9 -1.364 -0.308 0.766 -1.444 -2.335 0.198
C10 -0.650 0.863 0.722 -1.841 0.941 1.245
H11 1.643 3.823 -1.312 0.609 0.724 0.126
H12 0.016 3.140 -1.415 1.571 -0.439 0.368
H13 1.424 2.268 -2.111 -0.070 0.290 0.654
H14 1.029 2.832 0.898 -0.039 0.026 0.151
H15 2.415 2.024 0.191 -0.062 -0.230 0.210
H16 2.090 -0.236 -0.788 0.599 -0.009 -0.228
H17 0.838 -2.378 -0.758 0.223 -0.273 -0.316
H18 -1.947 -3.123 -0.737 -0.029 0.221 -0.306
H19 -2.552 -2.670 0.849 0.359 0.189 -0.284
H20 -0.541 -3.604 1.621 -0.520 -0.722 -1.483
H21 -2.383 -0.408 1.260 1.415 0.496 -0.620
H22 -1.110 1.754 1.218 0.631 -0.696 -0.631

NC/C=C/c1cccc(-c2ccco2)c1

Energy above the relaxed shape: 0.447 eV

atom x y z Fx Fy Fz
N1 -1.612 4.883 -1.386 0.263 -0.842 2.162
C2 -0.426 4.388 -0.699 0.151 0.580 1.223
C3 -0.730 3.083 0.006 -0.067 2.265 -0.302
C4 -0.037 1.993 -0.222 0.125 -1.735 0.463
C5 -0.290 0.699 0.442 0.230 -1.492 -0.083
C6 -1.182 0.502 1.517 1.359 0.745 -1.437
C7 -1.343 -0.753 2.048 -1.308 0.363 1.321
C8 -0.709 -1.862 1.592 1.482 0.524 -1.664
C9 0.200 -1.723 0.522 -0.662 0.505 0.050
C10 0.883 -2.854 -0.037 0.463 -0.715 0.242
C11 0.901 -4.157 0.335 0.348 -1.202 -0.164
C12 1.815 -4.836 -0.562 -0.031 0.112 -0.102
C13 2.291 -3.894 -1.413 -1.189 1.104 1.400
O14 1.733 -2.658 -1.070 0.514 -0.510 -0.820
C15 0.376 -0.473 -0.040 0.763 1.899 -1.015
H16 -1.482 5.780 -1.746 0.165 1.276 -0.885
H17 -1.873 4.214 -2.049 -0.570 -0.594 -1.333
H18 0.422 4.226 -1.356 0.324 0.044 -0.191
H19 -0.119 5.162 0.075 -0.327 -0.861 -0.869
H20 -1.514 3.180 0.735 -0.338 -0.368 0.157
H21 0.773 1.994 -0.936 0.057 0.072 -0.197
H22 -1.659 1.368 1.909 -0.525 0.264 0.456
H23 -2.028 -0.839 2.878 -0.070 -0.154 0.123
H24 -0.835 -2.810 1.998 -0.424 -1.350 0.832
H25 0.360 -4.635 1.143 0.057 0.247 -0.201
H26 2.102 -5.879 -0.605 -0.224 0.205 0.206
H27 2.982 -3.862 -2.211 0.410 -0.068 -0.514
H28 1.098 -0.336 -0.903 -0.973 -0.314 1.143

CC(=O)Cc1ccc(CC(=O)O)s1

Energy above the relaxed shape: 2.520 eV

atom x y z Fx Fy Fz
C1 2.238 -0.780 -2.084 2.038 2.332 3.299
C2 1.236 -1.858 -2.198 -1.357 -0.920 -1.638
O3 0.943 -2.229 -3.319 -0.275 -0.446 0.138
C4 0.474 -2.515 -0.947 6.792 4.494 0.311
C5 0.141 -1.375 -0.067 1.201 -2.579 2.331
C6 0.644 -1.203 1.221 0.494 0.320 -0.198
C7 0.026 -0.174 1.934 -2.954 0.790 -2.590
C8 -1.059 0.362 1.251 -0.267 0.128 -1.985
C9 -1.977 1.567 1.538 -0.438 -1.685 -2.122
C10 -1.658 2.849 0.742 7.011 -3.653 -0.155
O11 -0.578 2.945 0.064 -4.401 0.402 1.601
O12 -2.426 3.773 1.138 -1.153 4.225 -1.237
S13 -1.157 -0.463 -0.393 -2.108 2.935 1.623
H14 2.984 -1.151 -1.194 -1.487 1.335 -2.039
H15 2.820 -0.390 -2.965 -0.717 -1.535 0.492
H16 1.764 0.237 -1.750 0.553 -2.007 0.076
H17 -0.180 -3.147 -1.303 -3.762 -2.887 -1.598
H18 1.303 -3.027 -0.447 -0.312 -0.377 0.045
H19 1.462 -1.686 1.721 0.278 -0.696 -0.556
H20 0.175 0.220 2.869 1.015 0.397 2.162
H21 -3.010 1.354 1.128 0.785 -0.236 0.994
H22 -2.002 1.681 2.614 -0.232 0.619 0.063
H23 -2.115 4.583 0.624 -0.700 -0.955 0.984

OCSCF

Energy above the relaxed shape: 0.597 eV

atom x y z Fx Fy Fz
O1 1.167 1.252 -0.442 -0.105 -1.050 -1.008
C2 1.212 -0.149 -0.081 1.272 5.749 8.090
S3 -0.117 -0.499 1.168 0.379 -0.213 -0.884
C4 -1.478 -0.345 0.025 -0.194 0.040 0.142
F5 -1.539 -1.412 -0.851 0.017 -0.019 -0.003
H6 1.211 1.838 0.318 0.018 -0.579 0.213
H7 1.156 -0.712 -0.850 -0.415 -3.592 -5.326
H8 2.142 -0.290 0.563 -0.977 -0.336 -1.189
H9 -1.365 0.564 -0.561 0.013 -0.010 -0.008
H10 -2.398 -0.322 0.606 -0.010 0.011 -0.028

CS(=O)(=O)[C@H]1CCC=C[C@@H]1C(F)F

Energy above the relaxed shape: 1.303 eV

atom x y z Fx Fy Fz
C1 2.239 1.580 -1.456 -0.002 -0.006 0.028
S2 0.596 0.963 -1.665 0.002 0.034 -0.018
O3 0.633 0.033 -2.761 -0.005 0.008 0.025
O4 -0.301 2.081 -1.718 0.014 -0.026 0.005
C5 0.259 0.047 -0.159 -0.037 -0.010 0.005
C6 0.248 0.996 1.037 0.775 0.605 -0.132
C7 -0.007 0.230 2.326 2.245 1.566 -1.114
C8 -1.116 -0.580 2.010 -2.881 -1.821 10.755
C9 -1.706 -1.021 1.011 -1.345 -1.154 -5.975
C10 -1.086 -0.685 -0.320 -0.259 -0.239 -0.860
C11 -0.925 -1.963 -1.133 0.055 0.134 -0.123
F12 -0.100 -2.828 -0.477 0.010 -0.015 0.036
F13 -2.133 -2.578 -1.245 -0.021 0.003 0.035
H14 2.490 2.026 -2.415 0.002 0.007 -0.014
H15 2.910 0.751 -1.245 -0.002 0.003 -0.004
H16 2.264 2.331 -0.674 -0.003 -0.013 -0.010
H17 1.066 -0.683 -0.063 0.012 -0.011 0.003
H18 1.195 1.532 1.104 0.017 0.077 -0.116
H19 -0.538 1.735 0.883 -0.009 -0.001 0.026
H20 0.864 -0.376 2.589 -0.011 -0.034 0.009
H21 -0.148 0.934 3.146 -0.335 -0.205 -0.031
H22 -1.713 -0.969 3.095 1.646 1.046 -2.824
H23 -2.593 -1.638 0.968 0.113 0.085 0.354
H24 -1.776 -0.051 -0.887 0.026 0.005 -0.067
H25 -0.526 -1.802 -2.129 -0.006 -0.039 0.009

O=C=C(O)CC=O

Energy above the relaxed shape: 0.119 eV

atom x y z Fx Fy Fz
O1 2.241 -1.134 -1.869 -0.213 -0.090 -0.021
C2 1.445 -0.949 -1.034 0.014 0.252 0.444
C3 0.562 -0.720 -0.065 -0.830 0.891 -2.008
O4 0.795 -1.173 1.178 0.229 -0.124 1.665
C5 -0.734 0.037 -0.372 0.413 -1.134 -0.476
C6 -0.922 1.212 0.529 1.378 -0.017 -0.331
O7 -0.098 1.529 1.362 -0.510 0.025 0.076
H8 0.886 -0.389 1.752 -0.025 -0.380 -0.296
H9 -0.772 0.339 -1.444 0.051 0.034 0.712
H10 -1.615 -0.614 -0.234 0.208 0.043 -0.002
H11 -1.796 1.804 0.312 -0.714 0.501 0.239